**Computed reaction energies (gas phase, 298.15 K, from a machine-learned potential, ±0.7 kcal/mol)**

reaction: type, ΔH (kcal/mol)
O=C(O)c1cccc(S)c1 + CN ⇌ CNC(=O)c1cccc(S)c1 + O: condensation of the acid with methylamine, -5.9
O=C(O)c1cccc(S)c1 + CO ⇌ COC(=O)c1cccc(S)c1 + O: esterification with methanol, -5.0
O=Cc1cccc(C(F)(F)F)c1 + O[N+](=O)[O-] ⇌ O=Cc1cc(C(F)(F)F)ccc1[N+](=O)[O-] + O: nitration of the aromatic ring with nitric acid, -22.7
O=Cc1cccc(C(F)(F)F)c1 + [H][H] ⇌ OCc1cccc(C(F)(F)F)c1: hydrogenation of the C=O bond, -14.6
O=Cc1cccc(C2CC2)c1 + OO ⇌ O=C(O)c1cccc(C2CC2)c1 + O: oxidation of the C(=O)-H group with hydrogen peroxide, -87.3
O=Cc1cccc(C2CC2)c1 + NO ⇌ ON=Cc1cccc(C2CC2)c1 + O: oxime formation, -12.5
O=Cc1cccc(O)c1 + O[N+](=O)[O-] ⇌ O=Cc1cc(O)cc([N+](=O)[O-])c1 + O: nitration of the aromatic ring with nitric acid, -28.3
O=Cc1cccc(O)c1 + [H][H] ⇌ OCc1cccc(O)c1: hydrogenation of the C=O bond, -13.6
OCc1cccc(CO)c1 + ClCl ⇌ OCc1cc(Cl)cc(CO)c1 + Cl: chlorination of the aromatic ring, -29.7
OCc1cccc(CO)c1 + ClCl ⇌ OCc1cccc(C(O)Cl)c1 + Cl: chlorination of a saturated carbon, -33.3
OCc1cccc(O)c1 + ClCl ⇌ OCc1ccc(Cl)c(O)c1 + Cl: chlorination of the aromatic ring, -30.4
OCc1cccc(O)c1 + O[N+](=O)[O-] ⇌ O=[N+]([O-])c1ccc(CO)cc1O + O: nitration of the aromatic ring with nitric acid, -33.7
Oc1cccc(-c2ccccc2)c1 + ClCl ⇌ Oc1cccc(-c2ccc(Cl)cc2)c1 + Cl: chlorination of the aromatic ring, -29.4
Oc1cccc(-c2ccccc2)c1 + ClCl ⇌ Oc1cc(-c2ccccc2)ccc1Cl + Cl: chlorination of the aromatic ring, -30.7
Oc1cccc(C2CC2)c1 + [H][H] ⇌ CC(C)c1cccc(O)c1: opening of the three-membered ring with hydrogen, -36.5
Oc1cccc(C2CC2)c1 + O[N+](=O)[O-] ⇌ O=[N+]([O-])c1ccc(C2CC2)cc1O + O: nitration of the aromatic ring with nitric acid, -34.9